Calculated conformers (isolated molecules, atoms numbered as in the SMILES, hydrogens last, from a machine-learned potential, ±0.4 kJ/mol)

CCO[C@]1(C#Cn2cnc(C)n2)CCSC[C@@]1(Cl)[P@@](C)CC

| conformer | shape | ΔE (kJ/mol) |
| --- | --- | --- |
| 1 | C1-C2-O3-C4 -163°; C2-O3-C4-C5 62°; C16-C17-P19-C20 -155°; C17-P19-C21-C22 -168°; O3 on C4 equatorial; C5 on C4 axial; Cl18 on C17 axial; P19 on C17 equatorial | 0.0 |
| 2 | C1-C2-O3-C4 -164°; C2-O3-C4-C5 62°; C16-C17-P19-C20 -154°; C17-P19-C21-C22 98°; O3 on C4 equatorial; C5 on C4 axial; Cl18 on C17 axial; P19 on C17 equatorial | 2.6 |
| 3 | C1-C2-O3-C4 117°; C2-O3-C4-C5 56°; C16-C17-P19-C20 -156°; C17-P19-C21-C22 -168°; O3 on C4 equatorial; C5 on C4 axial; Cl18 on C17 axial; P19 on C17 equatorial | 6.1 |
| 4 | C1-C2-O3-C4 -172°; C2-O3-C4-C5 -12°; C16-C17-P19-C20 -151°; C17-P19-C21-C22 97°; O3 on C4 axial; C5 on C4 equatorial; Cl18 on C17 equatorial; P19 on C17 axial | 6.3 |
| 5 | C1-C2-O3-C4 -174°; C2-O3-C4-C5 -10°; C16-C17-P19-C20 -145°; C17-P19-C21-C22 -60°; O3 on C4 axial; C5 on C4 equatorial; Cl18 on C17 equatorial; P19 on C17 axial | 6.5 |

CC[C@H]1C[C@H](CBr)S[C@H]2CC[C@H](O)C[C@@H]2[C@H]1C

| conformer | shape | ΔE (kJ/mol) |
| --- | --- | --- |
| 1 | C1-C2-C3-C4 64°; C4-C5-C6-Br7 63°; C11-C12-O13-H35 58°; S8 on C9 equatorial; O13 on C12 equatorial; C16 on C15 equatorial | 0.0 |
| 2 | C1-C2-C3-C4 72°; C4-C5-C6-Br7 63°; C11-C12-O13-H35 -180°; S8 on C9 equatorial; O13 on C12 equatorial; C16 on C15 equatorial | 0.9 |
| 3 | C1-C2-C3-C4 167°; C4-C5-C6-Br7 62°; C11-C12-O13-H35 -179°; S8 on C9 equatorial; O13 on C12 equatorial; C16 on C15 equatorial | 1.8 |
| 4 | C1-C2-C3-C4 165°; C4-C5-C6-Br7 62°; C11-C12-O13-H35 58°; S8 on C9 equatorial; O13 on C12 equatorial; C16 on C15 equatorial | 1.9 |
| 5 | C1-C2-C3-C4 63°; C4-C5-C6-Br7 63°; C11-C12-O13-H35 -63°; S8 on C9 equatorial; O13 on C12 equatorial; C16 on C15 equatorial | 5.8 |

CC[C@H]1C[C@H](CBr)S[C@H]2CC[C@@H](O)C[C@@H]2[C@@H]1C

| conformer | shape | ΔE (kJ/mol) |
| --- | --- | --- |
| 1 | C1-C2-C3-C4 61°; C4-C5-C6-Br7 69°; C11-C12-O13-H35 -58°; S8 on C9 equatorial; O13 on C12 axial; C16 on C15 equatorial | 0.0 |
| 2 | C1-C2-C3-C4 61°; C4-C5-C6-Br7 69°; C11-C12-O13-H35 -179°; S8 on C9 equatorial; O13 on C12 axial; C16 on C15 equatorial | 0.1 |
| 3 | C1-C2-C3-C4 61°; C4-C5-C6-Br7 69°; C11-C12-O13-H35 61°; S8 on C9 equatorial; O13 on C12 axial; C16 on C15 equatorial | 3.3 |
| 4 | C1-C2-C3-C4 -64°; C4-C5-C6-Br7 -57°; C11-C12-O13-H35 -180°; S8 on C9 equatorial; O13 on C12 axial; C16 on C15 equatorial | 5.9 |
| 5 | C1-C2-C3-C4 -50°; C4-C5-C6-Br7 65°; C11-C12-O13-H35 -58°; S8 on C9 equatorial; O13 on C12 axial; C16 on C15 equatorial | 7.8 |

CC[C@H]1C[C@H](CBr)S[C@@H]2CC[C@@H](O)C[C@H]2[C@@H]1C

| conformer | shape | ΔE (kJ/mol) |
| --- | --- | --- |
| 1 | C1-C2-C3-C4 61°; C4-C5-C6-Br7 60°; C11-C12-O13-H35 -56°; S8 on C9 equatorial; O13 on C12 equatorial; C16 on C15 equatorial | 0.0 |
| 2 | C1-C2-C3-C4 61°; C4-C5-C6-Br7 60°; C11-C12-O13-H35 179°; S8 on C9 equatorial; O13 on C12 equatorial; C16 on C15 equatorial | 0.0 |
| 3 | C1-C2-C3-C4 -66°; C4-C5-C6-Br7 176°; C11-C12-O13-H35 180°; S8 on C9 equatorial; O13 on C12 equatorial; C16 on C15 equatorial | 3.9 |
| 4 | C1-C2-C3-C4 60°; C4-C5-C6-Br7 164°; C11-C12-O13-H35 179°; S8 on C9 equatorial; O13 on C12 equatorial; C16 on C15 equatorial | 5.0 |
| 5 | C1-C2-C3-C4 156°; C4-C5-C6-Br7 60°; C11-C12-O13-H35 60°; S8 on C9 equatorial; O13 on C12 equatorial; C16 on C15 equatorial | 7.3 |

O[C@@H]1C=C[C@@H](c2ccco2)C=C1

| conformer | shape | ΔE (kJ/mol) |
| --- | --- | --- |
| 1 | H13-O1-C2-C3 61°; C4-C5-C6-C7 107° | 0.0 |
| 2 | H13-O1-C2-C3 64°; C4-C5-C6-C7 -118° | 1.2 |

CP(C)c1cnccc1[Si](C)(C)C

| conformer | shape | ΔE (kJ/mol) |
| --- | --- | --- |
| 1 | C1-P2-C4-C5 53°; C8-C9-Si10-C11 -118° | 0.0 |
| 2 | C1-P2-C4-C5 57°; C8-C9-Si10-C11 -2° | 0.1 |
| 3 | C1-P2-C4-C5 106°; C8-C9-Si10-C11 159° | 11.2 |